## Conformers, calculated (isolated molecules, atoms numbered as in the SMILES, hydrogens last, machine-learned potential, ±0.004 eV)

### O=C(CCO)Cc1ccncc1

| conformer | shape | relative energy (eV) |
| --- | --- | --- |
| 1 | O1-C2-C3-C4 9°; C2-C3-C4-O5 -65°; C3-C4-O5-H17 66°; O1-C2-C6-C7 -102°; C2-C6-C7-C8 65°; hydrogen bond O5-H···O1 2.16 Å | 0.000 |
| 2 | O1-C2-C3-C4 6°; C2-C3-C4-O5 -64°; C3-C4-O5-H17 67°; O1-C2-C6-C7 115°; C2-C6-C7-C8 111°; hydrogen bond O5-H···O1 2.16 Å | 0.017 |
| 3 | O1-C2-C3-C4 1°; C2-C3-C4-O5 -63°; C3-C4-O5-H17 69°; O1-C2-C6-C7 -8°; C2-C6-C7-C8 80°; hydrogen bond O5-H···O1 2.20 Å | 0.039 |
| 4 | O1-C2-C3-C4 -6°; C2-C3-C4-O5 64°; C3-C4-O5-H17 -67°; O1-C2-C6-C7 -3°; C2-C6-C7-C8 -77°; hydrogen bond O5-H···O1 2.17 Å | 0.040 |
| 5 | O1-C2-C3-C4 -78°; C2-C3-C4-O5 -64°; C3-C4-O5-H17 177°; O1-C2-C6-C7 -118°; C2-C6-C7-C8 -109° | 0.092 |

### C=C(C)[C@@H]1CC[C@@H](S)C1=O

| conformer | shape | relative energy (eV) |
| --- | --- | --- |
| 1 | C1-C2-C4-C5 -114°; C6-C7-S8-H22 156° | 0.000 |
| 2 | C1-C2-C4-C5 -126°; C6-C7-S8-H22 166° | 0.031 |
| 3 | C1-C2-C4-C5 103°; C6-C7-S8-H22 163° | 0.031 |
| 4 | C1-C2-C4-C5 118°; C6-C7-S8-H22 149° | 0.034 |